Conformers (computed, isolated molecules, atoms numbered as in the SMILES, hydrogens last, ±0.4 kJ/mol):

CS[C@H]1COC(=O)[C@H]1[S@@](C)=O

conformer	shape	ΔE (kJ/mol)
1	C1-S2-C3-C4 173°; C6-C8-S9-C10 -64°	0.0
2	C1-S2-C3-C4 -34°; C6-C8-S9-C10 -63°	2.4
3	C1-S2-C3-C4 67°; C6-C8-S9-C10 -68°	3.4
4	C1-S2-C3-C4 -50°; C6-C8-S9-C10 -73°	10.4
5	C1-S2-C3-C4 171°; C6-C8-S9-C10 67°	15.0

CS[C@H]1COC(=O)[C@@H]1[S@](C)=O

conformer	shape	ΔE (kJ/mol)
1	C1-S2-C3-C4 -57°; C6-C8-S9-C10 57°	0.0
2	C1-S2-C3-C4 176°; C6-C8-S9-C10 57°	2.3
3	C1-S2-C3-C4 72°; C6-C8-S9-C10 56°	2.4
4	C1-S2-C3-C4 171°; C6-C8-S9-C10 -50°	4.7
5	C1-S2-C3-C4 151°; C6-C8-S9-C10 55°	8.3

CS[C@H]1COC(=O)[C@H]1c1cccs1

conformer	shape	ΔE (kJ/mol)
1	C1-S2-C3-C4 -55°; C6-C8-C9-C10 8°	0.0
2	C1-S2-C3-C4 166°; C6-C8-C9-C10 -151°	1.1
3	C1-S2-C3-C4 68°; C6-C8-C9-C10 17°	2.3
4	C1-S2-C3-C4 -53°; C6-C8-C9-C10 -170°	3.3
5	C1-S2-C3-C4 173°; C6-C8-C9-C10 -129°	3.4

CS[C@H]1COC(=O)[C@@H]1c1cccs1

conformer	shape	ΔE (kJ/mol)
1	C1-S2-C3-C4 164°; C6-C8-C9-C10 116°	0.0
2	C1-S2-C3-C4 176°; C6-C8-C9-C10 1°	4.1
3	C1-S2-C3-C4 -58°; C6-C8-C9-C10 -14°	4.2
4	C1-S2-C3-C4 -71°; C6-C8-C9-C10 -7°	4.4
5	C1-S2-C3-C4 71°; C6-C8-C9-C10 125°	5.0

C[Si](C)(C)[C@H]1C(=O)OC[C@@H]1C(F)F

conformer	shape	ΔE (kJ/mol)
1	C1-Si2-C5-C6 -178°; C9-C10-C11-F12 65°	0.0
2	C1-Si2-C5-C6 -59°; C9-C10-C11-F12 -60°	3.9

C[Si](C)(C)[C@H]1C(=O)OC[C@@H]1CO

conformer	shape	ΔE (kJ/mol)
1	C1-Si2-C5-C6 -60°; C9-C10-C11-O12 65°; C10-C11-O12-H28 -175°	0.0
2	C1-Si2-C5-C6 -180°; C9-C10-C11-O12 -177°; C10-C11-O12-H28 176°	1.5
3	C1-Si2-C5-C6 -168°; C9-C10-C11-O12 61°; C10-C11-O12-H28 180°	3.4
4	C1-Si2-C5-C6 -179°; C9-C10-C11-O12 -174°; C10-C11-O12-H28 -67°	3.7
5	C1-Si2-C5-C6 72°; C9-C10-C11-O12 57°; C10-C11-O12-H28 73°	5.6